## Reaction enthalpies from bond strengths (computed, gas phase, 298.15 K, bond dissociation enthalpies in kJ/mol, from a machine-learned potential, ±1.9 kJ/mol)

ClCc1cnco1 + N → NC(Cl)c1cnco1 + [H][H]
Broken: C-H in ClCc1cnco1 359.2, N-H in N 448.6
Formed: C-N in NC(Cl)c1cnco1 318.0, H-H in [H][H] 435.4
ΔH = 807.8 - 753.4 = 54.4 kJ/mol

Clc1ccc(-c2cnco2)cc1 + BrBr → Brc1cnco1 + Clc1ccc(Br)cc1
Broken: C-C in Clc1ccc(-c2cnco2)cc1 540.6, Br-Br in BrBr 192.5
Formed: C-Br in Brc1cnco1 361.0, C-Br in Clc1ccc(Br)cc1 343.5
ΔH = 733.1 - 704.5 = 28.6 kJ/mol

FC(F)c1cnco1 + [H][H] → F + FCc1cnco1
Broken: F-C in FC(F)c1cnco1 439.7, H-H in [H][H] 435.4
Formed: F-H in F 570.3, C-H in FCc1cnco1 364.4
ΔH = 875.1 - 934.7 = -59.6 kJ/mol